Conformers (calculated, isolated molecules, atoms numbered as in the SMILES, hydrogens last, ±0.4 kJ/mol)

**O=C1O[C@H](c2ccccc2)C[C@H]1Cl**

conformer	shape	relative energy (kJ/mol)
1	O3-C4-C5-C6 147°	0.0
2	O3-C4-C5-C6 -2°	4.0

**O=C1O[C@H](c2ccccc2)C[C@@H]1Cl**

conformer	shape	relative energy (kJ/mol)
1	O3-C4-C5-C6 -38°	0.0
2	O3-C4-C5-C6 179°	2.5

**O=C[C@H]1C[C@H](Br)C(=O)O1**

conformer	shape	relative energy (kJ/mol)
1	O1-C2-C3-C4 40°	0.0
2	O1-C2-C3-C4 31°	4.4
3	O1-C2-C3-C4 -105°	8.4

**O=C[C@H]1C[C@@H](Br)C(=O)O1**

conformer	shape	relative energy (kJ/mol)
1	O1-C2-C3-C4 59°	0.0
2	O1-C2-C3-C4 91°	6.3
3	O1-C2-C3-C4 -119°	11.8
4	O1-C2-C3-C4 -108°	16.6

**O=C[C@H]1C[C@H](Br)OC1=O**

conformer	shape	relative energy (kJ/mol)
1	O1-C2-C3-C4 9°	0.0
2	O1-C2-C3-C4 -2°	8.7

**O=C[C@H]1C[C@H](C(=O)O)OC1=O**

conformer	shape	relative energy (kJ/mol)
1	O1-C2-C3-C4 9°; C4-C5-C6-O7 -81°; C5-C6-O8-H17 -176°	0.0
2	O1-C2-C3-C4 8°; C4-C5-C6-O7 97°; C5-C6-O8-H17 178°	2.5
3	O1-C2-C3-C4 1°; C4-C5-C6-O7 94°; C5-C6-O8-H17 178°	6.1
4	O1-C2-C3-C4 -1°; C4-C5-C6-O7 60°; C5-C6-O8-H17 -1°	7.1